Geometry and vibrations, computed (gas phase, Å, at the energy minimum)

C=CC[C@@H]1C=COC1, C7H10O:

Harmonic vibrations (cm^-1): 65, 83, 120, 208, 321, 352, 429, 532, 640, 730, 750, 823, 869, 900, 915, 937, 949, 974, 992, 1019, 1047, 1086, 1114, 1158, 1172, 1235, 1251, 1278, 1317, 1328, 1342, 1372, 1412, 1458, 1488, 1514, 1660, 1694, 3018, 3043, 3057, 3078, 3118, 3136, 3147, 3236, 3241, 3265
Zero-point energy: 4.208 eV
Entropy at 298.15 K (vibrations below 60 cm^-1 counted as 60): 368.4 J/(mol K)
Rotational constants (GHz): 4.692, 1.286, 1.139

18
C=CC[C@@H]1C=COC1
C -2.03 -1.79 -0.75
C -1.09 -1.64 0.18
C 0.26 -1.05 -0.07
C 0.48 0.26 0.70
C -0.42 1.36 0.21
C 0.31 2.22 -0.51
O 1.64 1.94 -0.55
C 1.85 0.89 0.42
H -3.00 -2.21 -0.51
H -1.85 -1.50 -1.78
H -1.31 -1.93 1.20
H 0.40 -0.86 -1.14
H 1.03 -1.77 0.24
H 0.36 0.07 1.77
H -1.49 1.39 0.32
H 0.01 3.08 -1.08
H 2.27 1.35 1.32
H 2.58 0.19 0.01

COCC/C(CN)=N\O, C5H12N2O2:

Harmonic vibrations (cm^-1): 55, 62, 94, 114, 184, 215, 220, 236, 289, 309, 349, 397, 447, 461, 596, 660, 798, 853, 899, 923, 981, 988, 1043, 1085, 1140, 1170, 1186, 1189, 1203, 1236, 1262, 1287, 1371, 1380, 1398, 1410, 1418, 1479, 1481, 1486, 1500, 1513, 1533, 1677, 1717, 2992, 2998, 3033, 3043, 3053, 3064, 3082, 3119, 3140, 3505, 3580, 3851
Zero-point energy: 4.944 eV
Entropy at 298.15 K (vibrations below 60 cm^-1 counted as 60): 429.9 J/(mol K)
Rotational constants (GHz): 1.969, 1.068, 0.824

21
COCC/C(CN)=N\O
C 0.06 2.63 -1.38
O -0.28 1.64 -0.44
C 0.82 1.28 0.36
C 0.39 0.17 1.30
C -0.05 -1.05 0.54
C -1.52 -1.28 0.35
N -1.92 -2.45 -0.42
N 0.76 -1.91 0.04
O 2.10 -1.57 0.30
H 0.85 2.28 -2.05
H 0.41 3.54 -0.88
H -0.83 2.86 -1.96
H 1.65 0.93 -0.27
H 1.17 2.15 0.93
H -0.45 0.53 1.90
H 1.22 -0.08 1.96
H -1.93 -0.38 -0.12
H -1.98 -1.34 1.34
H -1.53 -2.38 -1.35
H -1.50 -3.27 -0.02
H 2.57 -2.30 -0.11

COC(=O)[C@@H]1CCC[C@@H](Sc2ccccc2C(=O)O)CC1, C16H20O4S:

Harmonic vibrations (cm^-1): 17, 31, 38, 50, 61, 83, 116, 135, 142, 150, 163, 186, 215, 223, 238, 265, 290, 313, 327, 357, 371, 390, 427, 446, 451, 482, 502, 531, 544, 554, 589, 640, 642, 692, 695, 711, 754, 762, 794, 811, 813, 846, 854, 869, 882, 898, 968, 977, 984, 1003, 1007, 1023, 1044, 1063, 1066, 1071, 1091, 1118, 1141, 1156, 1164, 1185, 1187, 1196, 1210, 1212, 1215, 1229, 1236, 1256, 1266, 1290, 1307, 1324, 1347, 1360, 1372, 1377, 1389, 1390, 1404, 1406, 1414, 1472, 1478, 1483, 1491, 1493, 1496, 1503, 1505, 1509, 1510, 1607, 1638, 1785, 1786, 3017, 3020, 3027, 3038, 3044, 3053, 3059, 3064, 3084, 3085, 3088, 3091, 3107, 3144, 3178, 3187, 3207, 3227, 3235, 3782
Zero-point energy: 9.255 eV
Entropy at 298.15 K (vibrations below 60 cm^-1 counted as 60): 612.7 J/(mol K)
Rotational constants (GHz): 0.529, 0.141, 0.125

41
COC(=O)[C@@H]1CCC[C@@H](Sc2ccccc2C(=O)O)CC1
C 0.50 -4.41 -2.33
O -0.39 -3.29 -2.23
C 0.03 -2.19 -2.89
O 1.06 -2.16 -3.52
C -0.95 -1.04 -2.73
C -0.51 0.16 -3.55
C 0.65 0.99 -2.99
C 0.29 1.77 -1.72
C 0.51 1.01 -0.41
S -0.44 1.96 0.81
C 0.15 1.36 2.36
C 1.26 0.51 2.46
C 1.72 0.06 3.68
C 1.09 0.44 4.86
C -0.00 1.28 4.79
C -0.48 1.75 3.57
C -1.64 2.67 3.56
O -2.06 3.25 2.59
O -2.21 2.81 4.77
C 0.10 -0.47 -0.45
C -1.18 -0.76 -1.23
H 1.48 -4.16 -1.94
H 0.04 -5.19 -1.74
H 0.60 -4.72 -3.37
H -1.89 -1.41 -3.14
H -1.37 0.83 -3.65
H -0.25 -0.18 -4.55
H 0.95 1.70 -3.76
H 1.52 0.35 -2.82
H 0.87 2.69 -1.67
H -0.76 2.08 -1.79
H 1.57 1.08 -0.17
H 1.78 0.20 1.57
H 2.58 -0.60 3.71
H 1.45 0.08 5.82
H -0.51 1.59 5.69
H -2.93 3.43 4.64
H -0.02 -0.83 0.57
H 0.93 -1.05 -0.88
H -1.88 0.07 -1.13
H -1.67 -1.64 -0.80

CCC1CN(C(C)=O)C1, C7H13NO:

Harmonic vibrations (cm^-1): 37, 76, 100, 109, 135, 199, 215, 249, 345, 415, 444, 558, 595, 648, 765, 801, 896, 916, 955, 980, 983, 1011, 1057, 1083, 1124, 1136, 1152, 1168, 1213, 1224, 1271, 1295, 1302, 1324, 1353, 1384, 1405, 1418, 1456, 1483, 1494, 1495, 1508, 1512, 1514, 1530, 1735, 3024, 3026, 3035, 3049, 3050, 3063, 3079, 3093, 3107, 3114, 3121, 3122, 3170
Zero-point energy: 5.277 eV
Entropy at 298.15 K (vibrations below 60 cm^-1 counted as 60): 417.4 J/(mol K)
Rotational constants (GHz): 3.691, 0.864, 0.769

22
CCC1CN(C(C)=O)C1
C -2.73 -1.25 0.33
C -1.57 -0.71 1.16
C -0.23 -1.04 0.55
C 1.01 -0.37 1.20
N 1.33 0.21 -0.10
C 2.04 1.35 -0.31
C 1.90 1.96 -1.68
O 2.75 1.83 0.57
C 0.12 -0.28 -0.76
H -3.69 -0.98 0.77
H -2.68 -2.33 0.26
H -2.70 -0.85 -0.68
H -1.65 0.38 1.25
H -1.61 -1.11 2.17
H -0.11 -2.12 0.44
H 0.78 0.38 1.95
H 1.78 -1.04 1.58
H 1.85 1.20 -2.45
H 2.73 2.63 -1.85
H 0.97 2.54 -1.71
H 0.31 -0.90 -1.64
H -0.59 0.51 -1.02

N#Cc1ccc(/C=C(/[SiH3])C2CC2)cc1, C12H13NSi:

Harmonic vibrations (cm^-1): 34, 49, 79, 93, 120, 132, 160, 163, 208, 232, 306, 326, 388, 410, 443, 486, 529, 551, 566, 640, 651, 691, 718, 728, 756, 799, 824, 843, 849, 854, 894, 918, 939, 948, 956, 971, 980, 991, 1039, 1054, 1061, 1087, 1128, 1131, 1132, 1197, 1203, 1222, 1223, 1238, 1306, 1331, 1352, 1413, 1439, 1471, 1512, 1543, 1599, 1648, 1657, 2244, 2246, 2253, 2280, 3128, 3132, 3143, 3148, 3184, 3202, 3210, 3222, 3230, 3243
Zero-point energy: 5.708 eV
Entropy at 298.15 K (vibrations below 60 cm^-1 counted as 60): 493.0 J/(mol K)
Rotational constants (GHz): 1.528, 0.285, 0.256

27
N#Cc1ccc(/C=C(/[SiH3])C2CC2)cc1
N -2.56 3.36 -4.24
C -2.23 2.75 -3.32
C -1.83 1.99 -2.18
C -1.34 0.69 -2.34
C -0.94 -0.05 -1.24
C -1.02 0.49 0.05
C -0.63 -0.26 1.25
C 0.38 -1.15 1.39
Si 0.60 -2.02 3.02
C 1.36 -1.49 0.32
C 2.06 -0.44 -0.49
C 2.83 -1.21 0.55
C -1.54 1.78 0.20
C -1.93 2.53 -0.90
H -1.28 0.26 -3.33
H -0.58 -1.06 -1.37
H -1.23 -0.04 2.13
H -0.51 -1.65 3.93
H 1.89 -1.66 3.65
H 0.59 -3.48 2.81
H 1.16 -2.43 -0.20
H 1.82 0.59 -0.26
H 2.26 -0.64 -1.53
H 3.54 -1.95 0.22
H 3.09 -0.69 1.46
H -1.63 2.20 1.19
H -2.32 3.53 -0.77

COC(=O)/C=C/C=C/C=C\c1ccc(N)cc1, C14H15NO2:

Harmonic vibrations (cm^-1): 23, 27, 46, 60, 77, 122, 129, 155, 183, 200, 207, 258, 273, 290, 303, 323, 367, 390, 402, 419, 472, 493, 539, 546, 606, 643, 679, 723, 736, 739, 775, 792, 832, 850, 855, 864, 904, 944, 960, 963, 981, 995, 1032, 1038, 1051, 1089, 1103, 1146, 1168, 1186, 1195, 1201, 1219, 1225, 1250, 1277, 1311, 1319, 1328, 1336, 1349, 1357, 1447, 1468, 1478, 1496, 1509, 1556, 1615, 1630, 1654, 1662, 1674, 1680, 1771, 3064, 3143, 3144, 3148, 3162, 3164, 3169, 3170, 3174, 3178, 3185, 3197, 3198, 3571, 3675
Zero-point energy: 7.086 eV
Entropy at 298.15 K (vibrations below 60 cm^-1 counted as 60): 552.6 J/(mol K)
Rotational constants (GHz): 0.990, 0.133, 0.119

32
COC(=O)/C=C/C=C/C=C\c1ccc(N)cc1
C -5.02 -0.78 -4.83
O -4.78 -0.16 -3.57
C -3.53 -0.34 -3.09
O -2.69 -0.98 -3.67
C -3.36 0.33 -1.79
C -2.17 0.29 -1.16
C -1.91 0.92 0.11
C -0.70 0.87 0.70
C -0.40 1.52 1.96
C 0.76 1.44 2.65
C 1.92 0.61 2.34
C 3.21 1.11 2.58
C 4.34 0.37 2.29
C 4.23 -0.92 1.77
N 5.37 -1.69 1.53
C 2.95 -1.45 1.56
C 1.82 -0.69 1.85
H -4.31 -0.43 -5.57
H -4.93 -1.86 -4.74
H -6.04 -0.51 -5.10
H -4.21 0.85 -1.38
H -1.36 -0.25 -1.64
H -2.73 1.45 0.59
H 0.10 0.34 0.20
H -1.18 2.16 2.35
H 0.85 2.08 3.52
H 3.31 2.11 2.99
H 5.32 0.79 2.48
H 5.24 -2.42 0.85
H 6.20 -1.16 1.34
H 2.85 -2.46 1.19
H 0.85 -1.14 1.71